Calculated reaction energies (isolated molecules, 298.15 K, ±0.019 to 0.04 eV)

reaction	type	ΔH (eV)	ΔG (eV)
CC(=S)OCc1ccc(C#N)cc1 + nitric acid, O[N+](=O)[O-] -> CC(=S)OCc1ccc(C#N)cc1[N+](=O)[O-] + water, O	nitration of the aromatic ring with nitric acid	-1.095	-1.012
CC(=S)OCc1ccc(C#N)cc1 + chlorine, ClCl -> CC(=S)OCc1ccc(C#N)c(Cl)c1 + hydrogen chloride, Cl	chlorination of the aromatic ring	-1.177	-1.144
CC(=S)OCc1ccc(C#N)cc1 + methane, C -> ethane, CC + N#Cc1ccc(COC=S)cc1	exchange of groups with methane	0.400	0.379
CC(=S)OCc1ccc(C#N)cc1 + chlorine, ClCl -> CC(=S)OC(Cl)c1ccc(C#N)cc1 + hydrogen chloride, Cl	chlorination of a saturated carbon	-1.232	-1.205
CC(=S)OCc1ccc(C#N)cc1 + chlorine, ClCl -> N#Cc1ccc(COC(=S)CCl)cc1 + hydrogen chloride, Cl	chlorination of a saturated carbon	-1.059	-1.013
CC(=S)OCc1ccc(C#N)cc1 + water, O -> CC(=S)OCc1ccc(C(N)=O)cc1	addition of water to the C≡N bond	-0.768	-0.270
CC(=S)OCc1ccc(C#N)cc1 + nitric acid, O[N+](=O)[O-] -> CC(=S)OCc1ccc(C#N)c([N+](=O)[O-])c1 + water, O	nitration of the aromatic ring with nitric acid	-1.017	-0.938
CC(=S)OCc1ccc(C#N)cc1 + chlorine, ClCl -> CC(=S)OCc1ccc(C#N)cc1Cl + hydrogen chloride, Cl	chlorination of the aromatic ring	-1.214	-1.184
NCC(=O)C=O + hydrogen cyanide, C#N -> N#CC(O)C(=O)CN	addition of hydrogen cyanide to the carbonyl group	-0.737	-0.226
NCC(=O)C=O + methylamine, CN -> CN=CC(=O)CN + water, O	imine formation with methylamine	-0.413	-0.350
NCC(=O)C=O + water, O -> NCC(=O)C(O)O	hydration of the carbonyl group	-0.460	0.038
NCC(=O)C=O + hydrogen cyanide, C#N -> N#CC(O)(C=O)CN	addition of hydrogen cyanide to the carbonyl group	-0.629	-0.093
NCC(=O)C=O + methanol, CO -> COC(O)(C=O)CN	addition of methanol to the carbonyl group	-0.619	-0.016
NCC(=O)C=O + hydrogen peroxide, OO -> NCC(=O)C(=O)O + water, O	oxidation of the C(=O)-H group with hydrogen peroxide	-3.813	-3.732
NCC(=O)C=O + methylamine, CN -> CN=C(C=O)CN + water, O	imine formation with methylamine	-0.172	-0.113
NCC(=O)C=O + water, O -> NCC(O)(O)C=O	hydration of the carbonyl group	-0.471	0.073
CC(C)C1CCN(C(C)(C)C)C(=O)C1 + methane, C -> CC1CCN(C(C)(C)C)C(=O)C1 + propane, CCC	exchange of groups with methane	0.136	0.047
CC(C)C1CCN(C(C)(C)C)C(=O)C1 + chlorine, ClCl -> CC(C)C1CCN(C(C)(C)CCl)C(=O)C1 + hydrogen chloride, Cl	chlorination of a saturated carbon	-1.292	-1.246
CC(C)C1CCN(C(C)(C)C)C(=O)C1 + methane, C -> ethane, CC + CC(C)C1CCN(C(C)C)C(=O)C1	exchange of groups with methane	0.022	-0.056
CC(C)C1CCN(C(C)(C)C)C(=O)C1 + chlorine, ClCl -> CC(C)C1CCN(C(C)(C)C)C(=O)C1Cl + hydrogen chloride, Cl	chlorination of a saturated carbon	-1.225	-1.183
CC(=O)NC1OC1S(C)(=O)=O + chlorine, ClCl -> CC(=O)NC1OC1S(=O)(=O)CCl + hydrogen chloride, Cl	chlorination of a saturated carbon	-0.958	-0.933
CC(=O)NC1OC1S(C)(=O)=O + water, O -> acetic acid, CC(=O)O + CS(=O)(=O)C1OC1N	hydrolysis of the C(=O)-N bond	0.107	0.054
CC(=O)NC1OC1S(C)(=O)=O + methane, C -> ethane, CC + CS(=O)(=O)C1OC1NC=O	exchange of groups with methane	0.417	0.410
CC(=O)NC1OC1S(C)(=O)=O + chlorine, ClCl -> CC(=O)NC1(Cl)OC1S(C)(=O)=O + hydrogen chloride, Cl	chlorination of a saturated carbon	-0.926	-0.908
CC(=O)NC1OC1S(C)(=O)=O + water, O -> CC(=O)NC(O)C(O)S(C)(=O)=O	opening of the epoxide with water	-1.252	-0.752
NCC(O)CN + methane, C -> ethylamine, CCN + ethanolamine, NCCO	exchange of groups with methane	0.341	0.237
NCC(O)CN + chlorine, ClCl -> NCC(O)(Cl)CN + hydrogen chloride, Cl	chlorination of a saturated carbon	-1.639	-1.598
NCC(O)CN -> NCC(=O)CN + hydrogen, [H][H]	loss of hydrogen from the alcohol	0.718	0.282
NCC(O)CN -> NC=CCN + water, O	loss of water	0.330	-0.161
NCC(O)CN + chlorine, ClCl -> NCC(O)C(N)Cl + hydrogen chloride, Cl	chlorination of a saturated carbon	-1.489	-1.467
NCC(O)CN + methane, C -> CC(O)CN + methylamine, CN	exchange of groups with methane	0.221	0.128
C=CCC(O)S + hydrogen, [H][H] -> CCCC(O)S	hydrogenation of the C=C bond	-1.296	-0.930
C=CCC(O)S + hydrogen bromide, Br -> OC(S)CCCBr	addition of hydrogen bromide to the C=C bond	-0.697	-0.230
C=CCC(O)S + chlorine, ClCl -> C=CC(Cl)C(O)S + hydrogen chloride, Cl	chlorination of a saturated carbon	-1.243	-1.223
C=CCC(O)S + hydrogen bromide, Br -> CC(Br)CC(O)S	addition of hydrogen bromide to the C=C bond	-0.845	-0.371
C=CCC(O)S + water, O -> CC(O)CC(O)S	addition of water to the C=C bond	-0.574	-0.074
C=CCC(O)S + chlorine, ClCl -> C=CCC(O)(S)Cl + hydrogen chloride, Cl	chlorination of a saturated carbon	-1.370	-1.332
C=CCC(O)S + bromine, BrBr -> OC(S)CC(Br)CBr	addition of bromine to the C=C bond	-1.293	-0.805
C=CCC(O)S + methane, C -> propene, C=CC + CC(O)S	exchange of groups with methane	0.113	0.025
CC(=O)C(C)(C)CC(=O)O + chlorine, ClCl -> CC(=O)C(C)(CCl)CC(=O)O + hydrogen chloride, Cl	chlorination of a saturated carbon	-1.196	-1.169
CC(=O)C(C)(C)CC(=O)O + hydrogen, [H][H] -> CC(O)C(C)(C)CC(=O)O	hydrogenation of the C=O bond	-0.615	-0.195
CC(=O)C(C)(C)CC(=O)O + chlorine, ClCl -> CC(=O)C(C)(C)C(Cl)C(=O)O + hydrogen chloride, Cl	chlorination of a saturated carbon	-1.072	-1.037
CC(=O)C(C)(C)CC(=O)O + hydroxylamine, NO -> CC(=NO)C(C)(C)CC(=O)O + water, O	oxime formation	-0.382	-0.295
CC(=O)C(C)(C)CC(=O)O + water, O -> CC(O)(O)C(C)(C)CC(=O)O	hydration of the carbonyl group	-0.220	0.339
CC(=O)C(C)(C)CC(=O)O + methylamine, CN -> CNC(=O)CC(C)(C)C(C)=O + water, O	condensation of the acid with methylamine	-0.314	-0.284
CC(=O)C(C)(C)CC(=O)O + methylamine, CN -> CN=C(C)C(C)(C)CC(=O)O + water, O	imine formation with methylamine	-0.049	0.032
CC(=O)C(C)(C)CC(=O)O + methane, C -> acetone, CC(C)=O + CC(C)CC(=O)O	exchange of groups with methane	0.172	0.025
CSCC(N)CC1CC1 + hydrogen, [H][H] -> CCCCC(N)CSC	opening of the three-membered ring with hydrogen	-1.494	-1.137
CSCC(N)CC1CC1 + chlorine, ClCl -> CSCC(N)C(Cl)C1CC1 + hydrogen chloride, Cl	chlorination of a saturated carbon	-1.371	-1.333
CSCC(N)CC1CC1 + hydrogen, [H][H] -> CSCC(N)CC(C)C	opening of the three-membered ring with hydrogen	-1.616	-1.266
CSCC(N)CC1CC1 + chlorine, ClCl -> NC(CSCCl)CC1CC1 + hydrogen chloride, Cl	chlorination of a saturated carbon	-1.167	-1.121
CSCC(N)CC1CC1 + methane, C -> ethylcyclopropane, CCC1CC1 + CSCCN	exchange of groups with methane	0.279	0.173
CSCC(N)CC1CC1 + methane, C -> CCSC + NCCC1CC1	exchange of groups with methane	0.316	0.212
CSCC(N)CC1CC1 + hydrogen peroxide, OO -> CS(=O)CC(N)CC1CC1 + water, O	oxidation of the sulfur atom with hydrogen peroxide	-2.281	-2.201